Reaction enthalpies from bond strengths, computed (isolated molecules, 298.15 K, bond dissociation enthalpies in kJ/mol, machine-learned potential, ±2 kJ/mol)

Fc1cn[nH]n1 + methane (C) → fluoromethane (CF) + c1cn[nH]n1: ΔH 15.6 kJ/mol
  broken: F-C in Fc1cn[nH]n1 541.0, C-H in methane (C) 438.0
  formed: F-C in fluoromethane (CF) 461.5, C-H in c1cn[nH]n1 501.9

Fc1cnnc(C(F)(F)F)c1F + chlorine (ClCl) → hydrogen chloride (Cl) + Fc1c(Cl)nnc(C(F)(F)F)c1F: ΔH -109.7 kJ/mol
  broken: H-C in Fc1cnnc(C(F)(F)F)c1F 463.2, Cl-Cl in chlorine (ClCl) 242.0
  formed: H-Cl in hydrogen chloride (Cl) 431.1, C-Cl in Fc1c(Cl)nnc(C(F)(F)F)c1F 383.8